## Bond dissociation enthalpies, calculated (isolated molecules, 298.15 K, from a machine-learned potential, ±2 kJ/mol)

### N#CC(O)COP(=O)(O)O

bond: radicals formed | bond dissociation enthalpy (kJ/mol)
O-P: N#CC(O)CO[P](=O)O + [OH] | 526
O-H: N#CC(O)COP([O])(=O)O + [H] | 497
O-P: N#CC(O)C[O] + O=[P](O)O | 490
O-H: N#CC([O])COP(=O)(O)O + [H] | 472
C-C: [C]#N + O=P(O)(O)OC[CH]O | 462
C-H: N#CC(O)[CH]OP(=O)(O)O + [H] | 414
C-O: [CH2]C(O)C#N + [O]P(=O)(O)O | 410
C-O: N#C[CH]COP(=O)(O)O + [OH] | 371
C-H: N#C[C](O)COP(=O)(O)O + [H] | 358
C-C: N#C[CH]O + [CH2]OP(=O)(O)O | 344

### N#CCC(CO)OP(=O)(O)O

O-P: N#CCC(CO)O[P](=O)O + [OH] | 525
C-C: [C]#N + [CH2]C(CO)OP(=O)(O)O | 497
O-H: N#CCC(CO)OP([O])(=O)O + [H] | 488
O-P: N#CCC([O])CO + O=[P](O)O | 482
O-H: N#CCC(C[O])OP(=O)(O)O + [H] | 449
C-H: N#CC[C](CO)OP(=O)(O)O + [H] | 408
C-O: N#CC[CH]CO + [O]P(=O)(O)O | 406
C-O: [CH2]C(CC#N)OP(=O)(O)O + [OH] | 403
C-H: N#C[CH]C(CO)OP(=O)(O)O + [H] | 393
C-H: N#CCC([CH]O)OP(=O)(O)O + [H] | 390
C-C: N#CC[CH]OP(=O)(O)O + [CH2]O | 375
C-C: [CH2]C#N + O=P(O)(O)O[CH]CO | 342